## Reaction enthalpies from bond strengths, calculated (isolated molecules, 298.15 K, bond dissociation enthalpies in kJ/mol, ±2 kJ/mol)

OB(O)COC(=S)CBr + hydrogen ([H][H]) → hydrogen bromide (Br) + CC(=S)OCB(O)O; broken Br-C in OB(O)COC(=S)CBr 247.2, H-H in hydrogen ([H][H]) 435.4; formed Br-H in hydrogen bromide (Br) 364.7, C-H in CC(=S)OCB(O)O 384.8; ΔH 682.6 - 749.5 = -66.9 kJ/mol

OCC(=S)OCBr + hydrogen sulfide (S) → SCBr + OCC(O)=S; broken C-O in OCC(=S)OCBr 261.8, S-H in hydrogen sulfide (S) 380.5; formed C-S in SCBr 302.5, O-H in OCC(O)=S 359.6; ΔH 642.3 - 662.1 = -19.8 kJ/mol